## Calculated geometry and vibrations (gas phase, Å, at the energy minimum)

### C=C[C@]1(N(C)C)C[C@H]2C[C@@H]([Si](C)(C)C)CC[C@H]2S1, C15H29NSSi

47
C=C[C@]1(N(C)C)C[C@H]2C[C@@H]([Si](C)(C)C)CC[C@H]2S1 C15H29NSSi
C 0.189 0.234 1.008
H 2.887 -2.249 -1.603
H 1.850 -3.565 -3.132
C -0.329 -2.244 0.678
H 0.941 5.412 1.540
H -0.791 -4.682 -0.584
H 1.503 3.079 -1.165
H 0.153 -4.034 -2.972
H -0.522 4.706 2.222
H 1.344 2.618 3.687
S -1.164 -1.068 -1.646
H 2.728 3.400 2.927
C 1.970 2.627 2.793
H 2.485 1.667 2.737
C -2.460 0.858 -0.104
H 2.092 -1.636 -0.159
C -1.251 -3.796 -1.013
Si 0.951 2.953 1.258
H -1.378 -0.860 1.963
C 0.175 4.650 1.384
H -2.943 -3.011 -1.989
H -2.793 -1.256 0.073
H 1.711 -0.927 -1.740
N 0.928 -2.879 -1.398
H 2.850 3.636 -0.176
C -1.338 1.890 -0.069
C -2.467 -3.874 -1.546
H 0.777 0.173 0.091
H -3.090 0.995 0.781
C -0.396 1.646 1.116
H -2.999 -4.814 -1.553
H -0.767 1.837 -1.001
H -0.993 1.705 2.039
H -0.933 -2.993 1.190
H -1.774 2.890 -0.019
H 0.869 0.025 1.839
C 0.866 -3.231 -2.811
C 1.948 -1.860 -1.212
C -1.949 -0.578 -0.082
C 2.061 2.886 -0.247
H 2.539 1.910 -0.348
H -0.370 4.912 0.477
C -0.384 -2.565 -0.850
C -0.887 -0.851 0.983
H -3.101 1.007 -0.975
H 0.571 -2.375 -3.436
H 0.690 -2.361 1.046

Harmonic vibrations (cm^-1): 20, 35, 59, 80, 102, 119, 128, 136, 146, 159, 164, 176, 185, 199, 210, 219, 236, 247, 266, 275, 280, 308, 316, 344, 362, 378, 417, 431, 444, 466, 501, 525, 573, 582, 616, 640, 675, 695, 698, 699, 711, 733, 760, 790, 803, 819, 858, 859, 878, 890, 895, 921, 948, 950, 965, 979, 1026, 1031, 1042, 1070, 1077, 1083, 1088, 1112, 1118, 1123, 1135, 1170, 1181, 1190, 1223, 1232, 1268, 1277, 1285, 1286, 1288, 1294, 1306, 1310, 1316, 1324, 1343, 1355, 1365, 1382, 1390, 1401, 1434, 1440, 1459, 1460, 1461, 1470, 1470, 1472, 1477, 1480, 1485, 1487, 1495, 1497, 1508, 1514, 1527, 1686, 2960, 2963, 2980, 3009, 3014, 3023, 3024, 3024, 3025, 3026, 3033, 3058, 3067, 3073, 3085, 3088, 3091, 3105, 3105, 3106, 3107, 3108, 3109, 3111, 3130, 3142, 3144, 3149, 3240
Zero-point energy: 1087.9 kJ/mol
Entropy at 298.15 K (vibrations below 60 cm^-1 counted as 60): 632.7 J/(mol K)
Rotational constants (GHz): 0.676, 0.202, 0.183

### C=C[C@]1(N(C)C)C[C@@H]2C[C@H]([Si](C)(C)C)CC[C@H]2S1, C15H29NSSi

47
C=C[C@]1(N(C)C)C[C@@H]2C[C@H]([Si](C)(C)C)CC[C@H]2S1 C15H29NSSi
C 0.778 -0.758 1.684
C 0.206 -0.796 -1.188
H 1.175 -0.416 -1.529
C -0.012 1.362 -4.586
H 1.459 -2.783 1.308
C 0.482 0.533 0.902
H -4.591 0.763 -1.396
C -3.530 0.536 -1.308
C 3.532 0.257 2.606
C -0.754 1.417 -1.188
H -1.258 2.751 -3.634
H 0.101 0.368 4.675
H 4.194 0.415 3.460
H 1.260 -2.550 4.345
C 0.423 -2.107 -0.459
Si 1.896 -0.456 3.169
H 0.024 1.279 1.556
H 0.372 0.353 -4.631
C -0.879 1.733 -3.648
C -1.410 0.907 -2.499
H -3.420 -0.541 -3.743
C 1.065 0.749 4.334
H -3.028 0.981 -4.566
S -0.895 -0.894 -2.625
H 0.894 1.715 3.858
C 2.200 -2.070 4.063
H 2.317 -1.558 0.392
H -0.545 -2.499 -0.132
H -3.412 -0.552 -1.221
H -1.360 -0.193 0.103
H -1.402 2.162 -0.726
H 1.417 0.969 0.530
C -3.491 0.554 -3.681
H 0.182 1.915 -1.452
C -0.432 0.242 -0.281
N -2.857 1.075 -2.478
H 0.325 2.073 -5.327
H 4.044 -0.411 1.912
H 2.772 -1.902 4.977
H 0.872 -2.852 -1.118
H -4.544 0.829 -3.669
H -0.179 -1.119 2.089
H 3.401 1.220 2.109
H -3.163 1.005 -0.399
C 1.325 -1.852 0.753
H 2.762 -2.772 3.446
H 1.684 0.921 5.216

Harmonic vibrations (cm^-1): 22, 37, 60, 79, 92, 109, 130, 147, 155, 161, 167, 175, 183, 202, 206, 221, 231, 242, 266, 282, 283, 297, 319, 336, 363, 371, 414, 422, 441, 458, 482, 503, 513, 559, 602, 628, 675, 693, 698, 702, 724, 762, 763, 793, 803, 824, 859, 860, 874, 886, 895, 940, 950, 956, 990, 1000, 1023, 1029, 1063, 1070, 1080, 1090, 1099, 1119, 1123, 1125, 1150, 1161, 1181, 1190, 1214, 1246, 1261, 1273, 1286, 1287, 1291, 1294, 1305, 1306, 1316, 1322, 1327, 1363, 1367, 1378, 1391, 1394, 1436, 1438, 1459, 1460, 1461, 1467, 1471, 1472, 1478, 1484, 1489, 1491, 1495, 1498, 1509, 1512, 1528, 1687, 2965, 2971, 2980, 3000, 3002, 3009, 3025, 3025, 3026, 3027, 3032, 3044, 3058, 3069, 3081, 3086, 3089, 3098, 3106, 3106, 3108, 3109, 3110, 3111, 3132, 3134, 3139, 3152, 3244
Zero-point energy: 1087.4 kJ/mol
Entropy at 298.15 K (vibrations below 60 cm^-1 counted as 60): 635.8 J/(mol K)
Rotational constants (GHz): 0.755, 0.162, 0.158

### C=C[C@]1(N(C)C)C[C@@H]2C[C@H]([Si](C)(C)C)CC[C@@H]2S1, C15H29NSSi

47
C=C[C@]1(N(C)C)C[C@@H]2C[C@H]([Si](C)(C)C)CC[C@@H]2S1 C15H29NSSi
H 3.140 -2.289 -2.975
H 3.832 1.169 -2.030
S 1.143 0.515 -1.773
H -3.495 -0.471 -0.900
C 2.177 -0.814 -0.972
H -4.382 -1.520 0.204
H -0.300 -1.711 -2.047
C -0.260 -0.061 1.098
C 4.275 0.395 -1.389
C -1.387 0.973 1.185
H -3.983 -1.272 3.275
H -2.658 -1.774 -0.056
H 4.307 0.768 -0.369
H 1.402 1.096 1.797
H -1.195 1.624 2.052
H -4.494 2.001 0.642
C 3.611 -1.317 -2.865
C 2.176 -0.490 0.550
H 0.132 3.234 0.556
H -0.468 -0.750 0.276
H 1.998 -1.411 1.106
C 1.120 0.562 0.882
Si -3.056 0.148 1.469
C 1.134 1.555 -0.279
H -2.278 -1.633 3.023
C 1.565 -2.180 -1.179
H -0.028 3.124 -1.189
H 2.213 -2.978 -0.827
H -5.360 0.999 1.804
H 0.046 -3.507 -1.739
H 5.299 0.220 -1.712
H 4.657 -1.403 -3.155
N 3.548 -0.864 -1.480
C -1.381 1.850 -0.073
C -3.430 -1.010 0.047
C -3.010 -0.825 3.067
H 3.164 -0.137 0.836
C 0.371 -2.478 -1.685
C -0.033 2.535 -0.270
H -0.219 -0.666 2.008
H -1.601 1.231 -0.948
H -4.175 2.176 2.368
H -2.161 2.611 -0.016
H 2.072 2.116 -0.260
H 3.118 -0.610 -3.547
H -2.751 -0.185 3.912
C -4.393 1.452 1.580

Harmonic vibrations (cm^-1): 22, 33, 54, 87, 100, 126, 131, 140, 144, 159, 163, 173, 188, 198, 210, 223, 227, 248, 253, 266, 283, 305, 331, 347, 361, 385, 416, 430, 462, 478, 506, 519, 568, 582, 614, 636, 675, 694, 698, 698, 714, 733, 760, 789, 802, 843, 854, 858, 864, 878, 893, 928, 937, 951, 978, 979, 1011, 1034, 1055, 1065, 1069, 1081, 1099, 1108, 1113, 1118, 1137, 1164, 1182, 1188, 1226, 1230, 1267, 1280, 1282, 1286, 1287, 1294, 1302, 1310, 1314, 1324, 1333, 1358, 1364, 1384, 1392, 1403, 1437, 1439, 1459, 1460, 1461, 1467, 1470, 1472, 1477, 1482, 1483, 1486, 1494, 1496, 1508, 1516, 1529, 1687, 2964, 2966, 2980, 3006, 3012, 3024, 3024, 3024, 3026, 3028, 3035, 3058, 3066, 3073, 3080, 3089, 3091, 3104, 3105, 3107, 3108, 3110, 3110, 3117, 3133, 3141, 3144, 3150, 3240
Zero-point energy: 1087.9 kJ/mol
Entropy at 298.15 K (vibrations below 60 cm^-1 counted as 60): 631.4 J/(mol K)
Rotational constants (GHz): 0.716, 0.200, 0.185

### CC(=O)CCC(=N)OCO, C6H11NO3

21
CC(=O)CCC(=N)OCO C6H11NO3
N -1.105 0.624 -1.533
C -0.069 1.435 0.586
C 2.883 -1.085 0.234
C 1.976 0.080 -0.051
H -3.674 -1.006 0.515
C -1.083 0.727 -0.266
H 0.567 -0.442 1.473
C -2.993 -0.629 -0.238
O -2.002 0.103 0.498
C 1.009 0.463 1.052
H 2.295 -2.003 0.185
H 3.680 -1.128 -0.502
H -0.324 1.133 -1.931
H 3.296 -1.019 1.240
H 1.606 0.909 1.852
O 2.018 0.685 -1.100
H -0.578 1.862 1.448
O -2.458 -1.705 -0.918
H 0.389 2.235 0.009
H -1.949 -1.314 -1.641
H -3.485 0.074 -0.911

Harmonic vibrations (cm^-1): 28, 49, 79, 101, 125, 187, 202, 270, 318, 380, 424, 466, 502, 589, 626, 683, 714, 770, 832, 879, 886, 948, 966, 1020, 1051, 1076, 1086, 1121, 1148, 1190, 1214, 1245, 1313, 1354, 1382, 1399, 1408, 1450, 1461, 1471, 1474, 1484, 1487, 1518, 1705, 1774, 3037, 3044, 3066, 3078, 3087, 3115, 3139, 3165, 3168, 3533, 3728
Zero-point energy: 460.7 kJ/mol
Entropy at 298.15 K (vibrations below 60 cm^-1 counted as 60): 434.6 J/(mol K)
Rotational constants (GHz): 2.273, 0.739, 0.703